Bonds broken and formed (computed, isolated molecules, 298.15 K, bond dissociation enthalpies in kcal/mol, ±0.6 kcal/mol)

O=CN1CCOC(c2ccccc2)C1 + ClCl (chlorine) -> O=CN1CCOC(c2ccccc2)C1Cl + Cl (hydrogen chloride): ΔH -30.2 kcal/mol
  broken: C-H in O=CN1CCOC(c2ccccc2)C1 95.4, Cl-Cl in ClCl (chlorine) 57.8
  formed: C-Cl in O=CN1CCOC(c2ccccc2)C1Cl 80.4, H-Cl in Cl (hydrogen chloride) 103.0